Computed acidities of CCc1cccc(C=CCOC(C)=O)c1 (gas phase, 298.15 K, from a machine-learned potential, ±3 kJ/mol):

| ion formed | atom | deprotonation enthalpy (kJ/mol) |
| --- | --- | --- |
| [CH2-]C(=O)OCC=Cc1cccc(CC)c1 | C | 1543.6 |